Geometry and vibrations (calculated, gas phase, Å, at the energy minimum):

**C=C(C)[C@H]1C=C[C@@H](C=O)C=C1, C10H12O**

Harmonic vibrations (cm^-1): 47, 48, 68, 143, 170, 182, 284, 289, 332, 420, 435, 446, 553, 566, 578, 618, 716, 731, 762, 859, 912, 919, 919, 944, 978, 1003, 1005, 1026, 1039, 1041, 1076, 1082, 1117, 1187, 1220, 1255, 1272, 1311, 1349, 1363, 1401, 1402, 1411, 1438, 1455, 1484, 1502, 1678, 1697, 1722, 1776, 2921, 3012, 3032, 3057, 3094, 3132, 3142, 3156, 3157, 3176, 3178, 3230
Zero-point energy: 506 kJ/mol
Entropy at 298.15 K (vibrations below 60 cm^-1 counted as 60): 430.9 J/(mol K)
Rotational constants (GHz): 2.249, 0.681, 0.650

23
C=C(C)[C@H]1C=C[C@@H](C=O)C=C1 C10H12O
C -1.2618 1.7565 0.5538
H -0.2501 -0.9710 -1.8604
C 0.2141 1.7842 0.8297
C 0.4173 -0.7141 0.8965
C 1.0541 -1.4946 -0.2409
C 0.9574 0.6861 0.9673
C 0.8166 -0.9885 -1.6317
H -1.5600 -1.6946 0.8463
H 2.2475 -3.1433 -0.7934
H 1.1838 0.0335 -1.7394
C -1.0816 -0.7237 0.7930
H 2.0207 0.7814 1.1522
H -1.0212 1.6659 -1.6481
H 0.6775 2.7604 0.9011
O -2.1420 3.2566 -1.1249
H -2.9082 0.2808 0.5955
H 1.9498 -2.9299 1.0191
C -1.4980 2.2743 -0.8565
C -1.8306 0.3704 0.6549
H 0.6971 -1.2331 1.8194
H -1.7906 2.4392 1.2222
H 1.3185 -1.6163 -2.3640
C 1.7894 -2.5802 0.0081

**C=C(C)[C@H]1C=C[C@H](O)C=C1, C9H12O**

Harmonic vibrations (cm^-1): 45, 48, 154, 160, 170, 301, 310, 360, 362, 464, 466, 501, 547, 574, 660, 727, 737, 774, 851, 890, 917, 922, 960, 993, 1005, 1019, 1025, 1040, 1065, 1074, 1122, 1178, 1212, 1248, 1265, 1309, 1348, 1373, 1410, 1412, 1413, 1444, 1454, 1484, 1502, 1681, 1698, 1724, 3014, 3035, 3044, 3097, 3131, 3141, 3155, 3156, 3178, 3180, 3229, 3813
Zero-point energy: 494 kJ/mol
Entropy at 298.15 K (vibrations below 60 cm^-1 counted as 60): 408.7 J/(mol K)
Rotational constants (GHz): 3.078, 0.814, 0.781

22
C=C(C)[C@H]1C=C[C@H](O)C=C1 C9H12O
H -3.7576 0.3736 -0.8955
H -1.1109 -1.8833 -0.7098
H -0.9009 1.5280 0.9585
C -2.9113 0.7381 -0.3294
C 1.7839 0.6393 -0.5675
H -3.0708 1.5953 0.3109
H -2.3705 -1.3286 -1.8232
C -1.7157 0.1524 -0.4186
C 1.1914 -0.8841 1.3116
C -0.5328 0.6737 0.3805
H 2.5259 1.0302 -1.2525
H 0.2925 1.9653 -1.2059
H -0.7470 -0.7071 2.0872
C -0.0367 -0.3654 1.3434
C 0.5559 1.1578 -0.5328
C -1.4645 -1.0354 -1.2978
C 2.2443 -0.4649 0.3330
H 3.2291 0.6753 1.5576
H 2.5503 -1.3247 -0.2674
H -0.6898 -0.8141 -2.0332
H 1.4903 -1.6326 2.0348
O 3.4448 -0.0887 1.0161

**C=C(C)[C@H]1C=C[C@@H](c2cccs2)C=C1, C13H14S**

Harmonic vibrations (cm^-1): 22, 41, 53, 107, 109, 181, 186, 228, 275, 299, 345, 401, 413, 511, 525, 555, 564, 578, 613, 645, 675, 709, 733, 747, 753, 796, 840, 859, 875, 912, 915, 918, 924, 966, 997, 1002, 1017, 1024, 1041, 1060, 1071, 1098, 1111, 1183, 1189, 1221, 1225, 1269, 1304, 1311, 1334, 1353, 1396, 1398, 1413, 1440, 1453, 1481, 1483, 1500, 1575, 1682, 1699, 1730, 2998, 3005, 3032, 3093, 3129, 3140, 3151, 3152, 3172, 3174, 3204, 3223, 3228, 3253
Zero-point energy: 606 kJ/mol
Entropy at 298.15 K (vibrations below 60 cm^-1 counted as 60): 475.5 J/(mol K)
Rotational constants (GHz): 1.433, 0.380, 0.339

28
C=C(C)[C@H]1C=C[C@@H](c2cccs2)C=C1 C13H14S
H 0.2061 -0.8147 -2.4656
C 0.1268 3.7179 -1.4636
C -2.0202 -2.7994 2.2070
H 1.0283 -1.0556 2.4504
C 0.8706 -1.0030 1.3793
H -1.0449 -2.3978 -1.1565
H -3.0955 -0.4362 1.9476
H 1.7803 4.4144 -2.6602
C 1.5647 -0.1246 0.6570
H 0.1823 -2.9716 1.0009
C -0.3089 -1.7666 -0.6723
H -1.5096 0.3383 1.7971
H -2.9690 -2.6934 2.7150
C 1.1338 1.4714 -1.2009
H 2.2793 0.5291 1.1425
H -1.5200 -3.7561 2.2775
C 0.3830 -0.8904 -1.3994
C -2.1533 -0.4504 1.4044
C 1.3269 3.6092 -2.1037
C -0.1525 -1.9457 0.8114
H 2.8500 2.0187 -2.3770
H -0.5241 4.5740 -1.4115
C 1.4194 0.0390 -0.8308
C 1.9030 2.3168 -1.9508
H 2.3837 -0.1903 -1.2996
C -1.4860 -1.7878 1.5201
H -2.3472 -0.2038 0.3593
S -0.3068 2.2587 -0.6774

**C=C[C@H]1C=C[C@H](C(=O)O)C=C1, C9H10O2**

Harmonic vibrations (cm^-1): 31, 43, 76, 140, 165, 282, 303, 356, 420, 436, 480, 570, 586, 598, 649, 674, 718, 732, 764, 875, 920, 934, 939, 974, 992, 1005, 1018, 1026, 1034, 1116, 1151, 1164, 1184, 1224, 1275, 1285, 1316, 1337, 1358, 1379, 1406, 1444, 1455, 1684, 1687, 1735, 1819, 2998, 3009, 3141, 3152, 3164, 3166, 3192, 3193, 3237, 3773
Zero-point energy: 447 kJ/mol
Entropy at 298.15 K (vibrations below 60 cm^-1 counted as 60): 419.6 J/(mol K)
Rotational constants (GHz): 3.201, 0.584, 0.527

21
C=C[C@H]1C=C[C@H](C(=O)O)C=C1 C9H10O2
O -2.5102 -1.5755 -2.0044
C 0.1226 0.5638 -1.3524
H 2.2497 0.1733 1.5011
C -0.3404 -0.8203 1.0715
H -0.6351 1.1819 1.7110
H 0.7197 1.9314 3.4957
C 1.4065 0.7073 1.9264
C -0.2576 -0.8905 -1.4173
H 0.2703 1.0702 -2.2964
H -0.8512 -2.5140 -0.0471
H 0.5600 2.2686 -0.2304
C 1.5511 1.3937 3.0583
C 0.2759 1.2235 -0.2057
C 0.1146 0.6085 1.1548
H 2.4986 1.4360 3.5752
H -0.5303 -1.3191 2.0137
O -1.2112 -0.6410 -3.5717
H 0.5552 -1.4320 -1.9174
C -0.5074 -1.4888 -0.0677
H -2.0197 -0.7929 -4.0769
C -1.4610 -1.0842 -2.3205

**C=C[C@H]1C=C[C@@H](C(F)(F)F)C=C1, C9H9F3**

Harmonic vibrations (cm^-1): 24, 60, 91, 140, 171, 266, 284, 303, 372, 384, 467, 494, 531, 572, 590, 605, 677, 683, 753, 760, 876, 890, 932, 939, 960, 1002, 1005, 1018, 1019, 1029, 1117, 1149, 1157, 1188, 1204, 1224, 1279, 1301, 1317, 1354, 1361, 1371, 1409, 1444, 1455, 1684, 1689, 1736, 3017, 3031, 3142, 3155, 3167, 3168, 3190, 3192, 3238
Zero-point energy: 423 kJ/mol
Entropy at 298.15 K (vibrations below 60 cm^-1 counted as 60): 429.4 J/(mol K)
Rotational constants (GHz): 1.916, 0.558, 0.550

21
C=C[C@H]1C=C[C@@H](C(F)(F)F)C=C1 C9H9F3
H 1.4924 -1.9584 1.1801
H -1.7066 0.6270 1.5380
F 3.1680 -1.5788 -0.8524
H 1.6520 2.1501 -0.3183
C -3.4149 0.0239 -0.3003
C -1.1176 0.2908 0.6784
H -0.7179 2.3660 0.0403
C -0.3232 -0.9184 1.0786
C 2.4299 -0.4778 -1.0484
H 2.7003 0.2197 0.8887
C -2.0918 -0.0695 -0.4164
H -4.0709 -0.2456 -1.1148
H -3.8740 0.3739 0.6154
H -1.6446 -0.4219 -1.3397
C -0.2324 1.4163 0.2274
F 3.2352 0.4416 -1.5972
C 1.8303 0.0217 0.2546
C 0.9871 -1.0495 0.8823
H -0.8776 -1.7300 1.5330
F 1.4982 -0.7809 -1.9547
C 1.0783 1.3000 0.0254

**C=C[C@H]1C=C[C@@H](C(N)=O)C=C1, C9H11NO**

Harmonic vibrations (cm^-1): 34, 50, 106, 151, 186, 243, 286, 308, 374, 407, 454, 528, 569, 573, 593, 614, 667, 732, 742, 781, 882, 900, 939, 946, 969, 997, 999, 1005, 1015, 1028, 1082, 1104, 1135, 1187, 1218, 1265, 1290, 1321, 1356, 1365, 1373, 1406, 1439, 1452, 1626, 1678, 1687, 1726, 1766, 2999, 3067, 3143, 3153, 3158, 3161, 3179, 3184, 3240, 3588, 3727
Zero-point energy: 479 kJ/mol
Entropy at 298.15 K (vibrations below 60 cm^-1 counted as 60): 421.1 J/(mol K)
Rotational constants (GHz): 1.880, 0.852, 0.775

22
C=C[C@H]1C=C[C@@H](C(N)=O)C=C1 C9H11NO
H -1.4022 -0.3360 0.9733
C 0.7401 1.0852 1.1959
H -1.6423 0.0547 -1.7893
H 0.7362 1.0622 -2.2797
H 1.7559 -1.1425 -1.7445
C -1.4843 -1.0136 -1.8520
H -0.1838 -2.6368 -1.6436
H 1.4253 1.7223 1.7568
N -1.5814 0.4403 1.5847
H -2.5251 0.6509 1.8519
C 1.2339 -1.1939 0.3080
C 0.9260 -0.8040 -1.1130
O -0.8486 2.4041 2.4362
C -0.6337 1.3831 1.8129
H 1.5191 -2.2244 0.4821
C 0.7860 0.6800 -1.2674
C -0.3018 -1.5607 -1.5716
H 1.3504 -0.7056 2.3391
H -2.3192 -1.6270 -2.1581
C 1.1406 -0.3524 1.3372
C 0.7102 1.5260 -0.2413
H 0.5986 2.5882 -0.4175